Calculated conformers (gas phase, atoms numbered as in the SMILES, hydrogens last, from a machine-learned potential, ±0.1 kcal/mol):

S[C@H]1C=C1Br:

conformer	shape	energy above the lowest (kcal/mol)
1	H6-S1-C2-C3 -37°	0.00
2	H6-S1-C2-C3 -153°	0.15
3	H6-S1-C2-C3 98°	0.23

COCOC(=O)c1cccc(S)c1:

conformer	shape	energy above the lowest (kcal/mol)
1	C1-O2-C3-O4 -73°; O2-C3-O4-C5 103°; C3-O4-C5-O6 2°; O4-C5-C7-C8 3°; C10-C11-S12-H22 179°	0.00
2	C1-O2-C3-O4 -71°; O2-C3-O4-C5 -179°; C3-O4-C5-O6 0°; O4-C5-C7-C8 -1°; C10-C11-S12-H22 -174°	0.46
3	C1-O2-C3-O4 -71°; O2-C3-O4-C5 -178°; C3-O4-C5-O6 0°; O4-C5-C7-C8 178°; C10-C11-S12-H22 3°	0.67
4	C1-O2-C3-O4 71°; O2-C3-O4-C5 -177°; C3-O4-C5-O6 0°; O4-C5-C7-C8 3°; C10-C11-S12-H22 -1°	0.71